Enthalpies of isomers of C5H6BF3O4, computed (isolated molecules, 298.15 K, ±0.01 eV):

isomer	enthalpy above the lowest of these (eV)
O=C(/C=C(/O)B(O)O)CC(F)(F)F	0.089
O=C(/C=C(\O)B(O)O)CC(F)(F)F	0.000